**Bond dissociation enthalpies of O=C(Cc1c(C(=O)O)ccc2nc(O)ncc12)c1ccccc1, computed (gas phase, 298.15 K, ±0.8 kcal/mol)**

| bond | radicals formed | bond dissociation enthalpy (kcal/mol) |
| --- | --- | --- |
| C-O | O=C(Cc1c(C(=O)O)ccc2n[c]ncc12)c1ccccc1 + [OH] | 118.6 |
| C-H | O=C(Cc1c(C(=O)O)c[c]c2nc(O)ncc12)c1ccccc1 + [H] | 115.5 |
| C-H | O=C(Cc1c(C(=O)O)[c]cc2nc(O)ncc12)c1ccccc1 + [H] | 113.2 |
| C-H | O=C(Cc1c(C(=O)O)ccc2nc(O)ncc12)c1cc[c]cc1 + [H] | 112.9 |
| C-H | O=C(Cc1c(C(=O)O)ccc2nc(O)ncc12)c1c[c]ccc1 + [H] | 112.8 |
| C-H | O=C(Cc1c(C(=O)O)ccc2nc(O)ncc12)c1[c]cccc1 + [H] | 111.5 |
| O-H | [O]C(=O)c1ccc2nc(O)ncc2c1CC(=O)c1ccccc1 + [H] | 108.9 |
| C-O | O=[C]c1ccc2nc(O)ncc2c1CC(=O)c1ccccc1 + [OH] | 107.5 |
| C-C | O=C(Cc1[c]ccc2nc(O)ncc12)c1ccccc1 + O=[C]O | 105.0 |
| C-H | O=C(Cc1c(C(=O)O)ccc2nc(O)n[c]c12)c1ccccc1 + [H] | 103.8 |
| O-H | [O]c1ncc2c(CC(=O)c3ccccc3)c(C(=O)O)ccc2n1 + [H] | 101.4 |
| C-C | O=[C]Cc1c(C(=O)O)ccc2nc(O)ncc12 + [c]1ccccc1 | 99.0 |
| C-C | [CH2]C(=O)c1ccccc1 + O=C(O)c1[c]c2cnc(O)nc2cc1 | 96.2 |
| C-H | O=C([CH]c1c(C(=O)O)ccc2nc(O)ncc12)c1ccccc1 + [H] | 89.4 |
| C-C | O=[C]c1ccccc1 + [CH2]c1c(C(=O)O)ccc2nc(O)ncc12 | 71.2 |